Bond strengths (calculated, isolated molecules, 298.15 K, machine-learned potential, ±0.5 kcal/mol)

**CN(C)CC=CC=O**

bond  radicals formed                         bond dissociation enthalpy (kcal/mol)
C-H   CN(C)CC=[C]C=O + hydrogen atom ([H])    110.2
C-H   CN(C)C[C]=CC=O + hydrogen atom ([H])    109.7
C-C   [CH]=CCN(C)C + formyl radical ([CH]=O)  98.0
C-C   [CH2]N(C)C + [CH]=CC=O                  94.6
C-H   [CH2]N(C)CC=CC=O + hydrogen atom ([H])  93.2
C-H   CN(C)CC=C[C]=O + hydrogen atom ([H])    90.5
C-N   methyl radical ([CH3]) + C[N]CC=CC=O    79.0
C-H   CN(C)[CH]C=CC=O + hydrogen atom ([H])   72.4
C-N   C[N]C + [CH2]C=CC=O                     62.7

**CN(C)CC=CCO**

bond  radicals formed                           bond dissociation enthalpy (kcal/mol)
C-H   CN(C)C[C]=CCO + hydrogen atom ([H])       107.2
C-H   CN(C)CC=[C]CO + hydrogen atom ([H])       106.9
O-H   CN(C)CC=CC[O] + hydrogen atom ([H])       106.5
C-C   [CH]=CCN(C)C + [CH2]O                     99.0
C-C   [CH2]N(C)C + [CH]=CCO                     94.2
C-H   [CH2]N(C)CC=CCO + hydrogen atom ([H])     93.8
C-O   [CH2]C=CCN(C)C + hydroxyl radical ([OH])  80.3
C-N   methyl radical ([CH3]) + C[N]CC=CCO       80.2
C-H   CN(C)[CH]C=CCO + hydrogen atom ([H])      79.9
C-H   CN(C)CC=C[CH]O + hydrogen atom ([H])      74.3
C-N   C[N]C + [CH2]C=CCO                        66.2

**CN(C)CC=CCl**

bond  radicals formed                        bond dissociation enthalpy (kcal/mol)
C-H   CN(C)CC=[C]Cl + hydrogen atom ([H])    108.8
C-H   CN(C)C[C]=CCl + hydrogen atom ([H])    108.7
C-Cl  [CH]=CCN(C)C + chlorine atom ([Cl])    95.3
C-C   [CH2]N(C)C + [CH]=CCl                  94.0
C-H   [CH2]N(C)CC=CCl + hydrogen atom ([H])  92.8
C-N   methyl radical ([CH3]) + C[N]CC=CCl    78.8
C-H   CN(C)[CH]C=CCl + hydrogen atom ([H])   77.1
C-N   C[N]C + [CH2]C=CCl                     63.6